## Calculated isomers (gas phase, 298.15 K, machine-learned potential, ±1 kJ/mol)

### C4H11BN2O3

{"isomer": "CN(C)C/C(=N\\O)B(O)O", "delta_h_relative_to_the_lowest_isomer_listed_kj_per_mol": 0}
{"isomer": "CN(C)C/C(=N/O)B(O)O", "delta_h_relative_to_the_lowest_isomer_listed_kj_per_mol": 2}

### C3H7BrO2

{"isomer": "CC(O)(O)CBr", "delta_h_relative_to_the_lowest_isomer_listed_kj_per_mol": 0}
{"isomer": "C[C@H](O)[C@@H](O)Br", "delta_h_relative_to_the_lowest_isomer_listed_kj_per_mol": 23}
{"isomer": "OCC[C@H](O)Br", "delta_h_relative_to_the_lowest_isomer_listed_kj_per_mol": 38}
{"isomer": "CO[C@](C)(O)Br", "delta_h_relative_to_the_lowest_isomer_listed_kj_per_mol": 43}
{"isomer": "OC[C@H](O)CBr", "delta_h_relative_to_the_lowest_isomer_listed_kj_per_mol": 47}
{"isomer": "OCC(Br)CO", "delta_h_relative_to_the_lowest_isomer_listed_kj_per_mol": 55}
{"isomer": "CO[C@H](O)CBr", "delta_h_relative_to_the_lowest_isomer_listed_kj_per_mol": 66}
{"isomer": "CO[C@H](Br)CO", "delta_h_relative_to_the_lowest_isomer_listed_kj_per_mol": 84}
{"isomer": "OCCOCBr", "delta_h_relative_to_the_lowest_isomer_listed_kj_per_mol": 93}
{"isomer": "COCOCBr", "delta_h_relative_to_the_lowest_isomer_listed_kj_per_mol": 115}

### C7H9BrO2

{"isomer": "O=C(/C=C\\C1CC1)OCBr", "delta_h_relative_to_the_lowest_isomer_listed_kj_per_mol": 0}
{"isomer": "O=C(/C=C/C1CC1)OCBr", "delta_h_relative_to_the_lowest_isomer_listed_kj_per_mol": 2}

### C9H15N3O3S3

{"isomer": "CO[C@H]1SC[C@]23NCS[C@H]2[C@@H](NO)[C@]3(C(N)=O)S1", "delta_h_relative_to_the_lowest_isomer_listed_kj_per_mol": 0}
{"isomer": "CO[C@H]1SC[C@]23NCS[C@H]2[C@H](NO)[C@@]3(C(N)=O)S1", "delta_h_relative_to_the_lowest_isomer_listed_kj_per_mol": 39}
{"isomer": "CO[C@H]1SC[C@]23NCS[C@H]2[C@@H](NO)[C@@]3(C(N)=O)S1", "delta_h_relative_to_the_lowest_isomer_listed_kj_per_mol": 46}
{"isomer": "CO[C@H]1SC[C@]23NCS[C@@H]2[C@@H](NO)[C@@]3(C(N)=O)S1", "delta_h_relative_to_the_lowest_isomer_listed_kj_per_mol": 262}

### C6H9F

{"isomer": "CC#CC[C@H](C)F", "delta_h_relative_to_the_lowest_isomer_listed_kj_per_mol": 0}
{"isomer": "C#CCC[C@H](C)F", "delta_h_relative_to_the_lowest_isomer_listed_kj_per_mol": 14}

### C8H15NO3

{"isomer": "COC(=O)[C@H]1CCC[C@@H](O)CN1", "delta_h_relative_to_the_lowest_isomer_listed_kj_per_mol": 0}
{"isomer": "COC(=O)[C@H]1CCC[C@H](O)CN1", "delta_h_relative_to_the_lowest_isomer_listed_kj_per_mol": 3}

### C10H20O

{"isomer": "CC(C)[C@H]1CC[C@@H](CCO)C1", "delta_h_relative_to_the_lowest_isomer_listed_kj_per_mol": 0}
{"isomer": "CC(C)[C@H]1CC[C@H](CCO)C1", "delta_h_relative_to_the_lowest_isomer_listed_kj_per_mol": 0}

### C9H8O5

{"isomer": "O=C(O)[C@H]1COC(=O)[C@@H]1c1ccco1", "delta_h_relative_to_the_lowest_isomer_listed_kj_per_mol": 0}
{"isomer": "O=C(O)[C@@H]1COC(=O)[C@@H]1c1ccco1", "delta_h_relative_to_the_lowest_isomer_listed_kj_per_mol": 4}